**Conformers, calculated (isolated molecules, atoms numbered as in the SMILES, hydrogens last, ±0.1 kcal/mol)**

**CN(C)[C@@]12CCCC[C@@H](NN)[C@@H]1[C@H](F)CN2C(N)=O**

| conformer | shape | relative energy (kcal/mol) |
| --- | --- | --- |
| 1 | C1-N2-C4-C5 170°; C8-C9-N10-N11 -72°; C9-N10-N11-H36 -30°; C15-N16-C17-N18 -3°; N16-C17-N18-H42 -166° | 0.00 |
| 2 | C1-N2-C4-C5 42°; C8-C9-N10-N11 -168°; C9-N10-N11-H36 83°; C15-N16-C17-N18 13°; N16-C17-N18-H42 -167° | 0.66 |
| 3 | C1-N2-C4-C5 46°; C8-C9-N10-N11 66°; C9-N10-N11-H36 -86°; C15-N16-C17-N18 0°; N16-C17-N18-H42 33° | 0.78 |
| 4 | C1-N2-C4-C5 178°; C8-C9-N10-N11 -64°; C9-N10-N11-H36 -30°; C15-N16-C17-N18 -176°; N16-C17-N18-H42 -165°; hydrogen bond N18-H···N2 2.02 Å | 1.10 |
| 5 | C1-N2-C4-C5 32°; C8-C9-N10-N11 -74°; C9-N10-N11-H36 -84°; C15-N16-C17-N18 1°; N16-C17-N18-H42 33° | 1.35 |

**NS(=O)(=O)[C@@H]1CCC[C@@H]2OCC[C@@H]21**

| conformer | shape | relative energy (kcal/mol) |
| --- | --- | --- |
| 1 | H14-N1-S2-O3 0°; N1-S2-C5-C6 -66°; S2 on C5 equatorial; O10 on C9 equatorial; C12 on C13 axial | 0.00 |
| 2 | H14-N1-S2-O3 -128°; N1-S2-C5-C6 -179°; S2 on C5 equatorial; O10 on C9 equatorial; C12 on C13 axial | 0.56 |
| 3 | H14-N1-S2-O3 -132°; N1-S2-C5-C6 55°; S2 on C5 equatorial; O10 on C9 equatorial; C12 on C13 axial | 0.65 |
| 4 | H14-N1-S2-O3 -129°; N1-S2-C5-C6 -61° | 1.73 |
| 5 | H14-N1-S2-O3 127°; N1-S2-C5-C6 -175° | 2.28 |

**NS(=O)(=O)[C@@H]1CCC[C@@H]2OCC[C@H]21**

| conformer | shape | relative energy (kcal/mol) |
| --- | --- | --- |
| 1 | H14-N1-S2-O3 -6°; N1-S2-C5-C6 -58°; S2 on C5 equatorial; O10 on C9 equatorial; C12 on C13 equatorial | 0.00 |
| 2 | H14-N1-S2-O3 128°; N1-S2-C5-C6 65°; S2 on C5 equatorial; O10 on C9 equatorial; C12 on C13 equatorial | 0.14 |
| 3 | H14-N1-S2-O3 -125°; N1-S2-C5-C6 -64° | 4.89 |
| 4 | H14-N1-S2-O3 128°; N1-S2-C5-C6 60° | 5.19 |